Calculated heats of reaction (isolated molecules, 298.15 K, from a machine-learned potential, ±0.03 eV)

reaction,type,ΔH (eV)
CS(=O)(=O)CSCC(N)=O + OO (hydrogen peroxide) -> CS(=O)(=O)CS(=O)CC(N)=O + O (water),oxidation of the sulfur atom with hydrogen peroxide,-2.111
CS(=O)(=O)CSCC(N)=O + ClCl (chlorine) -> NC(=O)CSCS(=O)(=O)CCl + Cl (hydrogen chloride),chlorination of a saturated carbon,-0.889
CS(=O)(=O)CSCCCO + ClCl (chlorine) -> CS(=O)(=O)CSCC(Cl)CO + Cl (hydrogen chloride),chlorination of a saturated carbon,-1.304
CS(=O)(=O)CSCCCO + ClCl (chlorine) -> O=S(=O)(CCl)CSCCCO + Cl (hydrogen chloride),chlorination of a saturated carbon,-0.938
CS(=O)(=O)CSCCN + C (methane) -> CCSCS(C)(=O)=O + CN (methylamine),exchange of groups with methane,0.267
CS(=O)(=O)CSCCN + ClCl (chlorine) -> CS(=O)(=O)C(Cl)SCCN + Cl (hydrogen chloride),chlorination of a saturated carbon,-1.036
CS(=O)(=O)CSCCO + C (methane) -> CCO (ethanol) + CSCS(C)(=O)=O,exchange of groups with methane,0.223
CS(=O)(=O)CSCCO + ClCl (chlorine) -> CS(=O)(=O)C(Cl)SCCO + Cl (hydrogen chloride),chlorination of a saturated carbon,-1.026
CS(=O)(=O)CSCCl + ClCl (chlorine) -> CS(=O)(=O)CSC(Cl)Cl + Cl (hydrogen chloride),chlorination of a saturated carbon,-1.041
CS(=O)(=O)CSCCl + ClCl (chlorine) -> CS(=O)(=O)C(Cl)SCCl + Cl (hydrogen chloride),chlorination of a saturated carbon,-0.981
CS(=O)(=O)CSCS + OO (hydrogen peroxide) -> CS(=O)(=O)CS(=O)CS + O (water),oxidation of the sulfur atom with hydrogen peroxide,-2.154
CS(=O)(=O)CSCS + ClCl (chlorine) -> CS(=O)(=O)CSC(S)Cl + Cl (hydrogen chloride),chlorination of a saturated carbon,-1.088